**Tautomeric equilibria (computed, gas phase, 298.15 K, ±1.6 kJ/mol)**

tautomer A            tautomer B              ΔH (A to B) (kJ/mol)  ΔG (A to B) (kJ/mol)  B at equilibrium (%)
CC(=O)C1=NOCC1        C=C(O)C1=NOCC1          37                    42                    <1
CN(C)C1=NOCC1         CN(C)C1=CCON1           73                    73                    <1
CS(=O)C1=NOCC1        CS(=O)C1=CCON1          64                    65                    <1
FC(F)(F)OC1=NOCC1     FC(F)(F)OC1=CCON1       71                    71                    <1
FC1=NOCC1             FC1=CCON1               72                    72                    <1
Nc1ccc(C2=NOCC2)cc1   Nc1ccc(C2=CCON2)cc1     72                    71                    <1
Nc1ccc(C2=NOCC2)cc1   N=C1C=CC(=C2CCON2)C=C1  134                   135                   <1
O=C(O)CC1=NOCC1       O=C(O)C=C1CCON1         36                    39                    <1
O=C(O)CC1=NOCC1       OC(O)=CC1=NOCC1         49                    54                    <1
O=[N+]([O-])C1=NOCC1  O=[N+]([O-])C1=CCON1    59                    61                    <1